Calculated positions (Å), a relaxed molecule. Atoms in the order of the SMILES, hydrogens last

C1: at (0.502, 2.589, -0.739)
S2: at (0.929, 1.509, 0.638)
C3: at (0.041, 0.080, 0.172)
C4: at (0.093, -1.079, 0.833)
C5: at (-0.707, -2.257, 0.416)
Cl6: at (0.363, -3.615, -0.094)
H7: at (0.841, 2.166, -1.681)
H8: at (1.018, 3.530, -0.567)
H9: at (-0.569, 2.773, -0.767)
H10: at (-0.588, 0.183, -0.706)
H11: at (0.732, -1.196, 1.700)
H12: at (-1.308, -2.657, 1.228)
H13: at (-1.345, -2.028, -0.432)

Bonds of each atom but hydrogen, with their lengths:
C1: S2 1.801, H7 1.087, H8 1.087, H9 1.087
S2: C1 1.801, C3 1.746
C3: S2 1.746, C4 1.335, H10 1.085
C4: C3 1.335, C5 1.484, H11 1.083
C5: C4 1.484, Cl6 1.803, H12 1.087, H13 1.086
Cl6: C5 1.803

Double bond: C3=C4

SMILES: CS/C=C/CCl